**Isomers (calculated, gas phase, 298.15 K)**

**C12H15NO (±0.03 eV)**

| isomer | relative enthalpy (eV) |
| --- | --- |
| C=Cc1ccccc1O[C@@H]1CCNC1 | 2.246 |
| Cc1cc(/C=N/O)c2c(c1)CCCC2 | 2.222 |
| CNc1cccc2c1C[C@@H](C=O)CC2 | 1.211 |
| NC(=O)c1ccccc1CC1CCC1 | 1.210 |
| c1cc2c(cn1)CC[C@@H]1CCOC[C@@H]21 | 1.200 |
| C[C@@H]1Cc2ccccc2[C@@H](C(N)=O)C1 | 0.000 |

**C10H17ClF3N3O4S (±0.014 eV)**

| isomer | relative enthalpy (eV) |
| --- | --- |
| CO[C@@]1(N)COC[C@H](NC2(S(N)(=O)=O)CC2)[C@]1(Cl)C(F)(F)F | 0.132 |
| CO[C@@]1(N)COC[C@@H](NC2(S(N)(=O)=O)CC2)[C@]1(Cl)C(F)(F)F | 0.098 |
| CO[C@@]1(N)COC[C@@H](NC2(S(N)(=O)=O)CC2)[C@@]1(Cl)C(F)(F)F | 0.034 |
| CO[C@@]1(N)COC[C@H](NC2(S(N)(=O)=O)CC2)[C@@]1(Cl)C(F)(F)F | 0.000 |

**C11H12O3 (±0.01 eV)**

| isomer | relative enthalpy (eV) |
| --- | --- |
| O=C(/C=C/[C@@H](O)CO)c1ccccc1 | 0.042 |
| O=C(/C=C\[C@@H](O)CO)c1ccccc1 | 0.000 |

**C14H12S (±0.03 eV)**

| isomer | relative enthalpy (eV) |
| --- | --- |
| C#CCc1ccc(Cc2ccccc2)s1 | 0.571 |
| CC#Cc1ccc(-c2ccc(C)cc2)s1 | 0.051 |
| Cc1cccc(C)c1C#Cc1cccs1 | 0.000 |

**C17H18O4 (±0.013 eV)**

| isomer | relative enthalpy (eV) |
| --- | --- |
| Cc1cccc2c([C@@H](O)[C@H]3C[C@H](C(=O)O)CO3)cccc12 | 0.116 |
| Cc1cccc2c([C@@H](O)[C@H]3C[C@@H](C(=O)O)CO3)cccc12 | 0.090 |
| Cc1cccc2c([C@@H](O)[C@@H]3C[C@@H](C(=O)O)CO3)cccc12 | 0.062 |
| Cc1cccc2c([C@@H](O)[C@@H]3C[C@H](C(=O)O)CO3)cccc12 | 0.000 |

**C7H13B (±0.016 eV)**

| isomer | relative enthalpy (eV) |
| --- | --- |
| C#CCCBC(C)C | 0.726 |
| C=CBCC1CCC1 | 0.295 |
| CC#CBCC(C)C | 0.000 |